# Effects of one substituent (computed, isolated molecules, 298.15 K, from a machine-learned potential, ±3 kJ/mol)

## Bond dissociation enthalpy

| substituent | molecule | product | bond dissociation enthalpy (kJ/mol) |
| --- | --- | --- | --- |
| vinyl | C#Cc1cccc(OCC=C)c1 | C#Cc1cccc([O])c1 + [CH2]C=C | 220 |
| ethynyl | C#CCOc1cccc(C#C)c1 | C#C[CH2] + C#Cc1cccc([O])c1 | 224 |
| phenyl | C#Cc1cccc(OCc2ccccc2)c1 | C#Cc1cccc([O])c1 + [CH2]c1ccccc1 | 232 |
| carboxy | C#Cc1cccc(OCC(=O)O)c1 | C#Cc1cccc([O])c1 + [CH2]C(=O)O | 252 |
| methylthio | C#Cc1cccc(OCSC)c1 | C#Cc1cccc([O])c1 + [CH2]SC | 252 |
| methoxycarbonyl | C#Cc1cccc(OCC(=O)OC)c1 | C#Cc1cccc([O])c1 + [CH2]C(=O)OC | 254 |
| acetamido | C#Cc1cccc(OCNC(C)=O)c1 | C#Cc1cccc([O])c1 + [CH2]NC(C)=O | 270 |
| carbamoyl | C#Cc1cccc(OCC(N)=O)c1 | C#Cc1cccc([O])c1 + [CH2]C(N)=O | 270 |
| H | C#Cc1cccc(OC)c1 | C#Cc1cccc([O])c1 + [CH3] | 277 |
| methylsulfonyl | C#Cc1cccc(OCS(C)(=O)=O)c1 | C#Cc1cccc([O])c1 + [CH2]S(C)(=O)=O | 278 |
| benzyl | C#Cc1cccc(OCCc2ccccc2)c1 | C#Cc1cccc([O])c1 + [CH2]Cc1ccccc1 | 290 |
| hydroxymethyl | C#Cc1cccc(OCCO)c1 | C#Cc1cccc([O])c1 + [CH2]CO | 291 |

## Oxidation of the C(=O)-H group with hydrogen peroxide with OO

| substituent | molecule | product | reaction enthalpy (kJ/mol) |
| --- | --- | --- | --- |
| trifluoromethoxy | NCC(C=O)COC(F)(F)F | NCC(COC(F)(F)F)C(=O)O + O | -376 |
| cyclopropyl | NCC(C=O)CC1CC1 | NCC(CC1CC1)C(=O)O + O | -374 |
| silyl | NCC(C=O)C[SiH3] | NCC(C[SiH3])C(=O)O + O | -374 |
| H | CC(C=O)CN | CC(CN)C(=O)O + O | -373 |
| 2-thienyl | NCC(C=O)Cc1cccs1 | NCC(Cc1cccs1)C(=O)O + O | -373 |
| mercapto | NCC(C=O)CS | NCC(CS)C(=O)O + O | -371 |
| tert-butyl | CC(C)(C)CC(C=O)CN | CC(C)(C)CC(CN)C(=O)O + O | -370 |
| carboxymethyl | NCC(C=O)CCC(=O)O | NCC(CCC(=O)O)C(=O)O + O | -366 |

## Proton affinity

| substituent | molecule | product | proton affinity (kJ/mol) |
| --- | --- | --- | --- |
| trifluoromethyl | O=C(NCO)c1cccc(C(F)(F)F)c1 | OCNC(=[OH+])c1cccc(C(F)(F)F)c1 | 876 |
| fluoro | O=C(NCO)c1cccc(F)c1 | OCNC(=[OH+])c1cccc(F)c1 | 881 |
| mercapto | O=C(NCO)c1cccc(S)c1 | OCNC(=[OH+])c1cccc(S)c1 | 887 |
| methoxycarbonyl | COC(=O)c1cccc(C(=O)NCO)c1 | COC(=O)c1cccc(C(=[OH+])NCO)c1 | 888 |
| acetyl | CC(=O)c1cccc(C(=O)NCO)c1 | CC(=O)c1cccc(C(=[OH+])NCO)c1 | 891 |
| tert-butyl | CC(C)(C)c1cccc(C(=O)NCO)c1 | CC(C)(C)c1cccc(C(=[OH+])NCO)c1 | 897 |
| methylthio | CSc1cccc(C(=O)NCO)c1 | CSc1cccc(C(=[OH+])NCO)c1 | 897 |
| methoxy | COc1cccc(C(=O)NCO)c1 | COc1cccc(C(=[OH+])NCO)c1 | 900 |
| phenyl | O=C(NCO)c1cccc(-c2ccccc2)c1 | OCNC(=[OH+])c1cccc(-c2ccccc2)c1 | 901 |
| aminomethyl | NCc1cccc(C(=O)NCO)c1 | NCc1cccc(C(=[OH+])NCO)c1 | 902 |
| isopropyl | CC(C)c1cccc(C(=O)NCO)c1 | CC(C)c1cccc(C(=[OH+])NCO)c1 | 903 |
| amino | Nc1cccc(C(=O)NCO)c1 | Nc1cccc(C(=[OH+])NCO)c1 | 904 |